Bond dissociation enthalpies (calculated, isolated molecules, 298.15 K, machine-learned potential, ±0.02 eV)

**COC(=O)C(O)C(=O)OC[N+](=O)[O-]**

bond: radicals formed, bond dissociation enthalpy (eV)
C-O: methyl radical ([CH3]) + [O]C(=O)C(O)C(=O)OC[N+](=O)[O-], 3.985
C-O: methoxy radical (C[O]) + O=[C]C(O)C(=O)OC[N+](=O)[O-], 4.435
C-C: CO[C]=O + O=C([CH]O)OC[N+](=O)[O-], 3.248
C-O: COC(=O)[CH]C(=O)OC[N+](=O)[O-] + hydroxyl radical ([OH]), 3.923
C-C: COC(=O)[CH]O + O=[C]OC[N+](=O)[O-], 3.387
C-O: COC(=O)C(O)[C]=O + [O]C[N+](=O)[O-], 4.285
C-O: COC(=O)C(O)C([O])=O + [CH2][N+](=O)[O-], 3.863
C-H: [CH2]OC(=O)C(O)C(=O)OC[N+](=O)[O-] + hydrogen atom ([H]), 4.384
C-H: COC(=O)[C](O)C(=O)OC[N+](=O)[O-] + hydrogen atom ([H]), 3.629
O-H: COC(=O)C([O])C(=O)OC[N+](=O)[O-] + hydrogen atom ([H]), 4.915
C-H: COC(=O)C(O)C(=O)O[CH][N+](=O)[O-] + hydrogen atom ([H]), 4.330
C-N: [CH2]OC(=O)C(O)C(=O)OC + O=[N+][O-], 2.585

**C=CCCC(=N)OC[Si](C)(C)C**

C-C: vinyl radical ([CH]=C) + [CH2]CC(=N)OC[Si](C)(C)C, 4.349
C-C: allyl radical ([CH2]C=C) + [CH2]C(=N)OC[Si](C)(C)C, 2.983
C-C: [CH2]CC=C + C[Si](C)(C)CO[C]=N, 4.074
C-O: C=CCC[C]=N + C[Si](C)(C)C[O], 3.821
C-O: C=CCCC(=N)[O] + [CH2][Si](C)(C)C, 3.210
C-Si: [CH2]OC(=N)CCC=C + C[Si](C)C, 3.752
C-Si: C=CCCC(=N)OC[Si](C)C + methyl radical ([CH3]), 4.042
C-H: [CH]=CCCC(=N)OC[Si](C)(C)C + hydrogen atom ([H]), 4.823
C-H: C=[C]CCC(=N)OC[Si](C)(C)C + hydrogen atom ([H]), 4.666
C-H: C=C[CH]CC(=N)OC[Si](C)(C)C + hydrogen atom ([H]), 3.699
C-H: C=CC[CH]C(=N)OC[Si](C)(C)C + hydrogen atom ([H]), 4.036
N-H: C=CCCC(=[N])OC[Si](C)(C)C + hydrogen atom ([H]), 4.242
C-H: C=CCCC(=N)O[CH][Si](C)(C)C + hydrogen atom ([H]), 4.042
C-H: [CH2][Si](C)(C)COC(=N)CCC=C + hydrogen atom ([H]), 4.388

**O=C(O)C1CCCC(S)C1**

C-O: O=[C]C1CCCC(S)C1 + hydroxyl radical ([OH]), 4.736
C-C: O=[C]O + SC1C[CH]CCC1, 3.968
C-S: O=C(O)C1C[CH]CCC1 + sulfanyl radical ([SH]), 3.239
O-H: [O]C(=O)C1CCCC(S)C1 + hydrogen atom ([H]), 4.754
C-H: O=C(O)[C]1CCCC(S)C1 + hydrogen atom ([H]), 3.944
C-H: O=C(O)C1[CH]CCC(S)C1 + hydrogen atom ([H]), 4.325
C-H: O=C(O)C1C[CH]CC(S)C1 + hydrogen atom ([H]), 4.296
C-H: O=C(O)C1CC[CH]C(S)C1 + hydrogen atom ([H]), 4.329
C-H: O=C(O)C1CCC[C](S)C1 + hydrogen atom ([H]), 4.039
S-H: O=C(O)C1CCCC([S])C1 + hydrogen atom ([H]), 3.810
C-H: O=C(O)C1[CH]C(S)CCC1 + hydrogen atom ([H]), 4.353

**OC(c1ncon1)c1cc(OC(F)(F)F)ccc1C(F)F**

C-O: hydroxyl radical ([OH]) + FC(F)c1ccc(OC(F)(F)F)cc1[CH]c1ncon1, 3.332
C-C: O[CH]c1cc(OC(F)(F)F)ccc1C(F)F + [c]1ncon1, 4.032
C-C: O[CH]c1ncon1 + FC(F)c1[c]cc(OC(F)(F)F)cc1, 3.738
C-O: OC(c1ncon1)c1c[c]ccc1C(F)F + [O]C(F)(F)F, 4.776
C-O: [O]c1ccc(C(F)F)c(C(O)c2ncon2)c1 + F[C](F)F, 3.578
C-F: OC(c1ncon1)c1cc(O[C](F)F)ccc1C(F)F + fluorine atom ([F]), 5.493
C-C: OC(c1[c]ccc(OC(F)(F)F)c1)c1ncon1 + F[CH]F, 4.562
C-F: OC(c1ncon1)c1cc(OC(F)(F)F)ccc1[CH]F + fluorine atom ([F]), 4.650
O-H: [O]C(c1ncon1)c1cc(OC(F)(F)F)ccc1C(F)F + hydrogen atom ([H]), 4.724
C-H: O[C](c1ncon1)c1cc(OC(F)(F)F)ccc1C(F)F + hydrogen atom ([H]), 3.329
C-H: OC(c1n[c]on1)c1cc(OC(F)(F)F)ccc1C(F)F + hydrogen atom ([H]), 5.185
C-H: OC(c1ncon1)c1[c]c(OC(F)(F)F)ccc1C(F)F + hydrogen atom ([H]), 4.954
C-H: OC(c1ncon1)c1cc(OC(F)(F)F)[c]cc1C(F)F + hydrogen atom ([H]), 4.990
C-H: OC(c1ncon1)c1cc(OC(F)(F)F)c[c]c1C(F)F + hydrogen atom ([H]), 4.964
C-H: OC(c1ncon1)c1cc(OC(F)(F)F)ccc1[C](F)F + hydrogen atom ([H]), 4.155

**C=NOC(=O)COC(C)=O**

N-O: C=[N] + CC(=O)OCC([O])=O, 2.238
C-O: C=N[O] + CC(=O)OC[C]=O, 3.128
C-C: C=NO[C]=O + [CH2]OC(C)=O, 3.847
C-O: [CH2]C(=O)ON=C + CC([O])=O, 3.601
C-O: C=NOC(=O)C[O] + acetyl radical (C[C]=O), 4.429
C-C: C=NOC(=O)CO[C]=O + methyl radical ([CH3]), 4.180
C-H: [CH]=NOC(=O)COC(C)=O + hydrogen atom ([H]), 4.576
C-H: C=NOC(=O)[CH]OC(C)=O + hydrogen atom ([H]), 4.054
C-H: [CH2]C(=O)OCC(=O)ON=C + hydrogen atom ([H]), 4.313

**CC#CCC(SC)C(=O)O**

C-C: methyl radical ([CH3]) + [C]#CCC(SC)C(=O)O, 5.459
C-C: [C]#CC + [CH2]C(SC)C(=O)O, 5.335
C-C: [CH2]C#CC + CS[CH]C(=O)O, 2.748
C-S: CC#CC[CH]C(=O)O + C[S], 2.876
C-S: CC#CCC([S])C(=O)O + methyl radical ([CH3]), 3.276
C-C: CC#CC[CH]SC + O=[C]O, 3.712
C-O: CC#CCC([C]=O)SC + hydroxyl radical ([OH]), 4.733
C-H: [CH2]C#CCC(SC)C(=O)O + hydrogen atom ([H]), 3.950
C-H: CC#C[CH]C(SC)C(=O)O + hydrogen atom ([H]), 3.825
C-H: CC#CC[C](SC)C(=O)O + hydrogen atom ([H]), 3.732
C-H: [CH2]SC(CC#CC)C(=O)O + hydrogen atom ([H]), 4.116
O-H: CC#CCC(SC)C([O])=O + hydrogen atom ([H]), 4.564

**Brc1nc(C2CC2)co1**

C-Br: bromine atom ([Br]) + [c]1nc(C2CC2)co1, 3.525
C-C: Brc1n[c]co1 + [CH]1CC1, 5.173
C-H: Brc1nc([C]2CC2)co1 + hydrogen atom ([H]), 4.265
C-H: Brc1nc(C2[CH]C2)co1 + hydrogen atom ([H]), 4.610
C-H: Brc1nc(C2CC2)[c]o1 + hydrogen atom ([H]), 5.272

**COC(=O)c1ccc(N(C)C)nn1**

C-O: methyl radical ([CH3]) + CN(C)c1ccc(C([O])=O)nn1, 3.791
C-O: methoxy radical (C[O]) + CN(C)c1ccc([C]=O)nn1, 4.330
C-C: CO[C]=O + CN(C)c1cc[c]nn1, 4.480
C-N: COC(=O)c1cc[c]nn1 + C[N]C, 4.309
C-N: C[N]c1ccc(C(=O)OC)nn1 + methyl radical ([CH3]), 3.324
C-H: [CH2]OC(=O)c1ccc(N(C)C)nn1 + hydrogen atom ([H]), 4.296
C-H: COC(=O)c1[c]cc(N(C)C)nn1 + hydrogen atom ([H]), 4.901
C-H: COC(=O)c1c[c]c(N(C)C)nn1 + hydrogen atom ([H]), 4.736
C-H: [CH2]N(C)c1ccc(C(=O)OC)nn1 + hydrogen atom ([H]), 3.930